**Bonds broken and formed, calculated (isolated molecules, 298.15 K, bond dissociation enthalpies in kcal/mol, machine-learned potential, ±0.5 kcal/mol)**

O=CCC(Br)C(F)F + CCl -> CC=O + FC(F)C(Br)CCl; broken C-C in O=CCC(Br)C(F)F 81.7, C-Cl in CCl 83.6; formed C-C in CC=O 84.4, C-Cl in FC(F)C(Br)CCl 81.4; ΔH 165.3 - 165.8 = -0.5 kcal/mol

C=CCOCC(=O)O + BrBr -> C=CBr + O=C(O)COCBr; broken C-C in C=CCOCC(=O)O 97.9, Br-Br in BrBr 46.0; formed C-Br in C=CBr 79.8, C-Br in O=C(O)COCBr 70.3; ΔH 143.9 - 150.1 = -6.2 kcal/mol

CC(=O)CCC(=O)Br + BrBr -> O=C(Br)CBr + CC(=O)CBr; broken C-C in CC(=O)CCC(=O)Br 81.2, Br-Br in BrBr 46.0; formed C-Br in O=C(Br)CBr 60.9, C-Br in CC(=O)CBr 62.5; ΔH 127.2 - 123.4 = 3.8 kcal/mol